**Calculated bond strengths (isolated molecules, 298.15 K, some bonds left out, from a machine-learned potential, ±0.02 eV)**

CC(C)(C)CNC[N+](=O)[O-]

bond	radicals formed	bond dissociation enthalpy (eV)
C-H	[CH2]C(C)(C)CNC[N+](=O)[O-] + [H]	4.409
N-H	CC(C)(C)C[N]C[N+](=O)[O-] + [H]	4.355
C-H	CC(C)(C)[CH]NC[N+](=O)[O-] + [H]	4.104
C-C	[CH3] + C[C](C)CNC[N+](=O)[O-]	3.790
C-N	CC(C)(C)C[NH] + [CH2][N+](=O)[O-]	3.781
C-N	[CH2]C(C)(C)C + [NH]C[N+](=O)[O-]	3.774
C-H	CC(C)(C)CN[CH][N+](=O)[O-] + [H]	3.576
C-C	C[C](C)C + [CH2]NC[N+](=O)[O-]	3.566
C-N	[CH2]NCC(C)(C)C + O=[N+][O-]	2.542

CC(C)CNCBr

bond	radicals formed	bond dissociation enthalpy (eV)
C-H	[CH2]C(C)CNCBr + [H]	4.401
N-H	CC(C)C[N]CBr + [H]	4.304
C-H	CC(C)CN[CH]Br + [H]	4.217
C-H	C[C](C)CNCBr + [H]	4.212
C-H	CC(C)[CH]NCBr + [H]	4.074
C-C	[CH3] + C[CH]CNCBr	3.845
C-N	[CH2]C(C)C + [NH]CBr	3.834
C-N	CC(C)C[NH] + [CH2]Br	3.809
C-C	C[CH]C + [CH2]NCBr	3.577
C-Br	[CH2]NCC(C)C + [Br]	2.976

CC(C)CNCC(=O)O

bond	radicals formed	bond dissociation enthalpy (eV)
C-O	CC(C)CNC[C]=O + [OH]	4.708
C-H	[CH2]C(C)CNCC(=O)O + [H]	4.402
C-H	C[C](C)CNCC(=O)O + [H]	4.213
N-H	CC(C)C[N]CC(=O)O + [H]	4.087
C-H	CC(C)[CH]NCC(=O)O + [H]	4.012
C-C	[CH3] + C[CH]CNCC(=O)O	3.842
C-C	[CH2]NCC(C)C + O=[C]O	3.679
C-N	[CH2]C(C)C + [NH]CC(=O)O	3.617
C-C	C[CH]C + [CH2]NCC(=O)O	3.509
C-N	CC(C)C[NH] + [CH2]C(=O)O	3.402
C-H	CC(C)CN[CH]C(=O)O + [H]	3.385

CC(C)CNCC(C)(C)C

bond	radicals formed	bond dissociation enthalpy (eV)
C-H	[CH2]C(C)(C)CNCC(C)C + [H]	4.409
C-H	[CH2]C(C)CNCC(C)(C)C + [H]	4.395
C-H	C[C](C)CNCC(C)(C)C + [H]	4.187
N-H	CC(C)C[N]CC(C)(C)C + [H]	3.999
C-H	CC(C)CN[CH]C(C)(C)C + [H]	3.995
C-H	CC(C)[CH]NCC(C)(C)C + [H]	3.982
C-C	[CH3] + C[CH]CNCC(C)(C)C	3.836
C-C	C[C](C)CNCC(C)C + [CH3]	3.775
C-N	CC(C)C[NH] + [CH2]C(C)(C)C	3.576
C-N	[CH2]C(C)C + CC(C)(C)C[NH]	3.544
C-C	C[CH]C + [CH2]NCC(C)(C)C	3.476
C-C	[CH2]NCC(C)C + C[C](C)C	3.416

CC(C)CNCC(C)C

bond	radicals formed	bond dissociation enthalpy (eV)
C-H	[CH2]C(C)CNCC(C)C + [H]	4.405
C-H	C[C](C)CNCC(C)C + [H]	4.195
N-H	CC(C)C[N]CC(C)C + [H]	4.026
C-H	CC(C)[CH]NCC(C)C + [H]	3.989
C-C	[CH3] + C[CH]CNCC(C)C	3.842
C-N	[CH2]C(C)C + CC(C)C[NH]	3.566
C-C	C[CH]C + [CH2]NCC(C)C	3.467

CC(C)CNCC(N)=O

bond	radicals formed	bond dissociation enthalpy (eV)
N-H	CC(C)CNCC([NH])=O + [H]	4.943
C-H	[CH2]C(C)CNCC(N)=O + [H]	4.400
C-N	CC(C)CNC[C]=O + [NH2]	4.327
C-H	C[C](C)CNCC(N)=O + [H]	4.243
C-H	CC(C)[CH]NCC(N)=O + [H]	4.063
N-H	CC(C)C[N]CC(N)=O + [H]	4.047
C-C	[CH3] + C[CH]CNCC(N)=O	3.836
C-H	CC(C)CN[CH]C(N)=O + [H]	3.725
C-N	[CH2]C(C)C + [NH]CC(N)=O	3.590
C-C	C[CH]C + [CH2]NCC(N)=O	3.541
C-C	[CH2]NCC(C)C + N[C]=O	3.525
C-N	CC(C)C[NH] + [CH2]C(N)=O	3.507

CC(C)CNCCO

bond	radicals formed	bond dissociation enthalpy (eV)
O-H	CC(C)CNCC[O] + [H]	4.572
C-H	[CH2]C(C)CNCCO + [H]	4.406
C-H	C[C](C)CNCCO + [H]	4.208
C-O	[CH2]CNCC(C)C + [OH]	4.170
C-H	CC(C)CNC[CH]O + [H]	4.069
N-H	CC(C)C[N]CCO + [H]	4.055
C-H	CC(C)[CH]NCCO + [H]	4.014
C-H	CC(C)CN[CH]CO + [H]	3.972
C-C	[CH3] + C[CH]CNCCO	3.836
C-N	CC(C)C[NH] + [CH2]CO	3.653
C-N	[CH2]C(C)C + [NH]CCO	3.597
C-C	[CH2]NCC(C)C + [CH2]O	3.495
C-C	C[CH]C + [CH2]NCCO	3.489

CC(C)CNCCl

bond	radicals formed	bond dissociation enthalpy (eV)
C-H	[CH2]C(C)CNCCl + [H]	4.403
N-H	CC(C)C[N]CCl + [H]	4.287
C-H	C[C](C)CNCCl + [H]	4.211
C-H	CC(C)CN[CH]Cl + [H]	4.157
C-H	CC(C)[CH]NCCl + [H]	4.082
C-C	[CH3] + C[CH]CNCCl	3.843
C-N	[CH2]C(C)C + [NH]CCl	3.791
C-N	CC(C)C[NH] + [CH2]Cl	3.733
C-C	C[CH]C + [CH2]NCCl	3.583
C-Cl	[CH2]NCC(C)C + [Cl]	3.546